**Conformers of NC/N=C/CO (computed, isolated molecules, atoms numbered as in the SMILES, hydrogens last, ±0.1 kcal/mol)**

conformer	shape	energy above the lowest (kcal/mol)
1	H7-N1-C2-N3 59°; N1-C2-N3-C4 -125°; N3-C4-C5-O6 0°; C4-C5-O6-H14 0°; hydrogen bond O6-H···N3 2.04 Å	0.00
2	H7-N1-C2-N3 -95°; N1-C2-N3-C4 -2°; N3-C4-C5-O6 0°; C4-C5-O6-H14 0°; hydrogen bond O6-H···N3 2.02 Å	0.89
3	H7-N1-C2-N3 -58°; N1-C2-N3-C4 -119°; N3-C4-C5-O6 0°; C4-C5-O6-H14 -1°; hydrogen bond O6-H···N3 2.04 Å	2.41
4	H7-N1-C2-N3 57°; N1-C2-N3-C4 126°; N3-C4-C5-O6 126°; C4-C5-O6-H14 -67°	3.29